**Tautomeric equilibria, computed (isolated molecules, 298.15 K, from a machine-learned potential, ±0.014 eV)**

tautomer A	tautomer B	ΔH (A to B) (eV)	ΔG (A to B) (eV)	B at equilibrium (%)
O=CCCC(=O)O	O=CCC=C(O)O	1.021	1.032	<1
O=CCCC(=O)O	O=C(O)CC=CO	0.324	0.352	<1
O=CCCC(=O)O	OC=CC=C(O)O	1.241	1.266	<1
NC(=S)CC1CO1	N=C(S)CC1CO1	0.414	0.401	<1
NC(=S)CC1CO1	NC(S)=CC1CO1	0.607	0.593	<1
COc1nnccc1O	COc1n[nH]ccc1=O	0.044	0.038	18
N#Cc1cccc(S)c1	N#CC1=CC=CC(=S)C1	1.080	1.079	<1
CC(C)CC(=O)OCO	CC(C)C=C(O)OCO	1.211	1.184	<1
C#Cc1cc(S)ccn1	C#Cc1cc(=S)cc[nH]1	0.252	0.267	<1
C#Cc1cc(S)ccn1	C#CC1=NC=CC(=S)C1	1.039	1.026	<1
CCC(=O)CCF	CC=C(O)CCF	0.434	0.466	<1
CCC(=O)CCF	CCC(O)=CCF	0.458	0.492	<1
NNc1cc[nH]n1	NN=C1CC=NN1	0.508	0.503	<1
NNc1cc[nH]n1	NNc1ccn[nH]1	0.110	0.112	1
NNc1cc[nH]n1	NNC1=NN=CC1	0.622	0.617	<1
NNc1cc[nH]n1	NN=c1cc[nH][nH]1	0.705	0.723	<1
Sc1ccc(C2CC2)o1	S=C1CC=C(C2CC2)O1	0.158	0.176	<1
CSc1c[nH]cn1	CSc1cnc[nH]1	0.072	0.079	4
NCC1CN=NN1	NCC1CNN=N1	0.024	0.016	35
CS(=O)CC=S	CS(=O)C=CS	-0.052	-0.058	90